A distorted molecule: computed positions (Å) and forces (kcal/mol/Å, ±0.2); atoms in the order of the SMILES, hydrogens last

**O=C1[C@H](CCO)CC[C@H]1c1ccco1**

Energy above the relaxed shape: 128.1 kcal/mol

atom x y z Fx Fy Fz
O1 0.306 1.956 0.168 -70.3 -134.2 -44.4
C2 -0.144 0.704 -0.093 43.6 156.8 87.3
C3 -1.623 0.177 -0.348 41.1 42.5 28.3
C4 -2.691 1.037 0.314 84.1 65.2 11.8
C5 -2.703 1.055 1.862 -125.3 -120.3 -82.0
O6 -1.567 1.114 2.417 193.7 59.2 61.8
C7 -1.500 -1.265 -0.011 43.1 70.2 118.3
C8 -0.133 -1.549 -0.340 104.5 -108.2 -22.5
C9 0.790 -0.417 0.203 -18.6 -17.1 -198.5
C10 2.144 -0.335 -0.463 -210.5 -24.9 -85.5
C11 3.336 -0.116 -0.175 162.0 3.6 160.0
C12 4.189 0.080 -1.256 -29.2 -8.4 -98.6
C13 3.226 -0.026 -2.300 45.4 7.4 -8.7
O14 1.928 -0.324 -1.982 76.9 23.2 80.0
H15 -1.497 0.336 -1.398 -27.1 -2.8 -30.9
H16 -2.414 2.070 -0.039 -5.6 -12.4 10.3
H17 -3.586 0.885 -0.115 -77.8 -20.7 -25.6
H18 -3.223 -0.103 2.124 33.9 65.1 -7.8
H19 -3.410 1.680 2.291 -38.4 37.9 6.2
H20 -0.941 1.959 2.224 -61.1 -65.5 4.0
H21 -2.128 -1.881 -0.416 -88.0 -75.8 -58.9
H22 -1.583 -1.429 1.146 -3.8 13.5 -42.9
H23 0.066 -1.905 -1.426 -9.0 36.0 31.4
H24 0.201 -2.507 0.152 -7.7 16.3 -3.4
H25 0.939 -0.527 1.133 14.2 -13.5 163.5
H26 3.731 -0.199 0.942 -25.7 9.8 -56.6
H27 5.302 0.140 -1.436 -40.7 2.8 14.6
H28 3.432 0.170 -3.331 -3.9 -5.7 -11.2